Electron affinities of radicals, calculated (isolated molecules, 298.15 K, ±0.02 eV):

| radical | anion | electron affinity (eV) |
| --- | --- | --- |
| [NH]c1ccc(CC(=O)C=CO)cc1 | [NH-]c1ccc(CC(=O)C=CO)cc1 | 1.923 |
| Nc1ccc([CH]C(=O)C=CO)cc1 | Nc1ccc([CH-]C(=O)C=CO)cc1 | 2.145 |
| [O]CCCC(=O)C=C(O)C(F)(F)F | O=C(C=C(O)C(F)(F)F)CCC[O-] | 2.457 |
| Nc1ccc(CC(=O)C=C[O])cc1 | Nc1ccc(CC(=O)C=C[O-])cc1 | 2.971 |
| O=C([CH]CCO)C=C(O)C(F)(F)F | O=C(C=C(O)C(F)(F)F)[CH-]CCO | 3.072 |
| [O]C(=CC(=O)Cc1ccco1)C(F)F | O=C(C=C([O-])C(F)F)Cc1ccco1 | 3.493 |
| [O]C(Br)=CC(=O)CCc1ccccc1 | O=C(C=C([O-])Br)CCc1ccccc1 | 3.713 |
| [O]C(Br)=CC(=O)Cc1ccco1 | O=C(C=C([O-])Br)Cc1ccco1 | 3.729 |
| [O]C(=CC(=O)CCCO)C(F)(F)F | O=C(C=C([O-])C(F)(F)F)CCCO | 3.844 |